Enthalpies of isomers of C16H24N2OS2, computed (isolated molecules, 298.15 K, machine-learned potential, ±0.3 kcal/mol)

isomer	relative enthalpy (kcal/mol)
ON[C@@H]1CCCC[C@@H]2CSC[C@H]2[C@H]1CSc1ccccn1	4.7
ON[C@@H]1CCCC[C@@H]2CSC[C@@H]2[C@H]1CSc1ccccn1	2.8
ON[C@@H]1CCCC[C@H]2CSC[C@@H]2[C@@H]1CSc1ccccn1	0.7
ON[C@@H]1CCCC[C@@H]2CSC[C@H]2[C@@H]1CSc1ccccn1	0.0